**Enthalpies of isomers (computed, gas phase, 298.15 K, machine-learned potential, ±0.9 kJ/mol)**

**C10H15Br**

isomer: enthalpy above the lowest of these (kJ/mol)
C#CC[C@H](Br)[C@@H]1CC[C@H](C)C1: 0.0
C#CC[C@H](Br)[C@H]1CC[C@H](C)C1: 0.3
C#CC[C@H](Br)[C@@H]1CC[C@@H](C)C1: 0.9
C#CC[C@H](Br)[C@H]1CC[C@@H](C)C1: 1.1

**C6H8N2O3**

C=C(C)[C@H]1C(=O)N[C@@H]1[N+](=O)[O-]: 0.0
C=C(C)[C@H]1C(=O)N[C@H]1[N+](=O)[O-]: 0.8

**C10H15N3OS**

CCO[C@H]1CS[C@H](Cc2ccnnn2)C1: 0.0
CCO[C@H]1CS[C@@H](Cc2ccnnn2)C1: 0.0

**C8H14FN3O2**

NN[C@]12[C@H](CN[C@@H]1CF)C[C@H]2C(=O)O: 0.0
NN[C@]12[C@H](CN[C@H]1CF)C[C@H]2C(=O)O: 0.6
NN[C@]12[C@H](CN[C@@H]1CF)C[C@@H]2C(=O)O: 1.7
NN[C@]12[C@H](CN[C@H]1CF)C[C@@H]2C(=O)O: 18.0

**C12H18N4OS2**

O=C(Nc1nncs1)N[C@H]1CS[C@@H]2CCCCC[C@H]21: 0.0
O=C(Nc1nncs1)N[C@H]1CS[C@H]2CCCCC[C@H]12: 1.2
O=C(Nc1nncs1)N[C@H]1CS[C@@H]2CCCCC[C@@H]21: 3.2
O=C(Nc1nncs1)N[C@H]1CS[C@H]2CCCCC[C@@H]12: 7.5

**C6H9NO4**

O=C(O)C[C@H]1CC[C@@H]1[N+](=O)[O-]: 0.0
O=C(O)C[C@H]1CC[C@H]1[N+](=O)[O-]: 5.8